Vibrations (computed, isolated molecules, harmonic)

C[C@H]1C[C@](F)(S(C)(=O)=O)O[C@@H](C(=O)n2nccn2)[C@@H]1C(C)(C)C, C14H22FN3O4S:

Frequencies (harmonic, cm-1): 27, 40, 51, 61, 69, 82, 95, 123, 145, 153, 168, 178, 200, 211, 220, 228, 249, 253, 264, 274, 288, 301, 319, 332, 335, 348, 378, 387, 403, 411, 431, 454, 482, 493, 528, 538, 557, 581, 658, 666, 685, 708, 729, 771, 797, 850, 860, 864, 902, 911, 940, 944, 950, 955, 958, 964, 972, 974, 978, 1010, 1011, 1036, 1044, 1058, 1068, 1091, 1120, 1132, 1155, 1184, 1194, 1200, 1223, 1236, 1257, 1276, 1292, 1296, 1303, 1317, 1321, 1331, 1349, 1358, 1374, 1381, 1397, 1402, 1408, 1412, 1418, 1419, 1441, 1444, 1454, 1466, 1489, 1490, 1494, 1498, 1509, 1513, 1517, 1522, 1528, 1533, 1817, 3026, 3030, 3033, 3038, 3039, 3063, 3067, 3071, 3099, 3100, 3102, 3106, 3107, 3116, 3119, 3123, 3142, 3148, 3173, 3189, 3268, 3283
Zero-point energy: 962.5 kJ/mol
Entropy at 298.15 K (vibrations below 60 cm^-1 counted as 60): 659.4 J/(mol K)
Rotational constants (GHz): 0.291, 0.240, 0.173

C[C@H]1C[C@@](F)(S(C)(=O)=O)O[C@H](C(=O)n2nccn2)[C@H]1C(C)(C)C, C14H22FN3O4S:

Frequencies (harmonic, cm-1): 33, 40, 52, 57, 66, 84, 107, 122, 154, 162, 167, 182, 193, 207, 223, 236, 256, 262, 288, 298, 318, 320, 326, 337, 349, 361, 371, 384, 389, 418, 450, 458, 471, 494, 530, 554, 578, 590, 652, 668, 681, 691, 753, 776, 802, 825, 851, 858, 906, 909, 930, 945, 948, 954, 959, 966, 972, 976, 980, 1000, 1010, 1035, 1052, 1058, 1070, 1095, 1114, 1130, 1154, 1187, 1197, 1199, 1220, 1239, 1250, 1268, 1277, 1294, 1296, 1319, 1336, 1349, 1356, 1360, 1378, 1388, 1397, 1404, 1407, 1408, 1416, 1422, 1437, 1443, 1454, 1466, 1483, 1490, 1496, 1502, 1513, 1514, 1522, 1527, 1528, 1537, 1823, 3021, 3031, 3033, 3036, 3040, 3057, 3065, 3082, 3096, 3100, 3103, 3109, 3112, 3125, 3129, 3139, 3141, 3161, 3172, 3184, 3268, 3283
Zero-point energy: 964.2 kJ/mol
Entropy at 298.15 K (vibrations below 60 cm^-1 counted as 60): 653.9 J/(mol K)
Rotational constants (GHz): 0.299, 0.241, 0.174

C#C[C@H]1CNCC[C@H](CSc2nn[nH]n2)C1, C10H15N5S:

Frequencies (harmonic, cm-1): 25, 27, 46, 80, 89, 115, 163, 200, 222, 239, 265, 275, 308, 334, 358, 408, 421, 469, 500, 550, 584, 588, 645, 654, 677, 722, 736, 747, 750, 794, 812, 833, 901, 923, 926, 958, 1015, 1034, 1053, 1061, 1074, 1086, 1116, 1150, 1153, 1169, 1195, 1206, 1215, 1245, 1254, 1274, 1288, 1297, 1308, 1320, 1354, 1363, 1366, 1381, 1395, 1404, 1415, 1420, 1456, 1483, 1490, 1497, 1500, 1510, 1524, 2166, 3012, 3015, 3024, 3029, 3040, 3042, 3055, 3058, 3073, 3081, 3084, 3122, 3461, 3542, 3662
Zero-point energy: 669.2 kJ/mol
Entropy at 298.15 K (vibrations below 60 cm^-1 counted as 60): 518.2 J/(mol K)
Rotational constants (GHz): 0.749, 0.316, 0.267

C#C[C@H]1CNCC[C@@H](CSc2nn[nH]n2)C1, C10H15N5S:

Frequencies (harmonic, cm-1): 25, 33, 50, 81, 87, 119, 151, 180, 229, 242, 264, 297, 311, 343, 361, 409, 425, 482, 499, 517, 524, 557, 589, 644, 649, 689, 723, 746, 749, 804, 832, 861, 886, 906, 977, 989, 1015, 1043, 1054, 1063, 1079, 1106, 1121, 1149, 1156, 1168, 1189, 1203, 1235, 1242, 1246, 1275, 1294, 1305, 1310, 1336, 1344, 1359, 1365, 1389, 1392, 1409, 1413, 1418, 1456, 1484, 1489, 1491, 1497, 1504, 1512, 2166, 3009, 3012, 3026, 3035, 3039, 3042, 3054, 3060, 3077, 3083, 3091, 3120, 3463, 3543, 3660
Zero-point energy: 668.8 kJ/mol
Entropy at 298.15 K (vibrations below 60 cm^-1 counted as 60): 520.7 J/(mol K)
Rotational constants (GHz): 0.705, 0.276, 0.248

CCO[C@H](O[C@H]1CCCO1)c1nnc[nH]1, C9H15N3O3:

Frequencies (harmonic, cm-1): 22, 41, 51, 83, 88, 104, 140, 152, 188, 223, 260, 272, 330, 355, 395, 466, 523, 636, 652, 709, 713, 752, 771, 821, 828, 848, 855, 875, 924, 928, 940, 957, 974, 985, 1020, 1038, 1052, 1063, 1081, 1119, 1132, 1134, 1154, 1175, 1191, 1211, 1237, 1244, 1266, 1307, 1328, 1347, 1355, 1360, 1382, 1394, 1398, 1410, 1415, 1445, 1457, 1488, 1493, 1507, 1510, 1536, 1537, 1538, 1586, 3016, 3051, 3056, 3056, 3070, 3076, 3088, 3104, 3125, 3131, 3138, 3139, 3150, 3275, 3576
Zero-point energy: 662.9 kJ/mol
Entropy at 298.15 K (vibrations below 60 cm^-1 counted as 60): 504.6 J/(mol K)
Rotational constants (GHz): 0.651, 0.571, 0.350

CC(=O)C[C@H]1C[N@]1C1CCC1, C9H15NO:

Frequencies (harmonic, cm-1): 38, 43, 77, 88, 127, 132, 179, 272, 316, 354, 401, 445, 467, 487, 594, 630, 748, 786, 815, 835, 857, 907, 918, 930, 940, 958, 972, 1008, 1036, 1058, 1098, 1112, 1120, 1137, 1161, 1192, 1200, 1226, 1249, 1254, 1257, 1262, 1277, 1285, 1299, 1349, 1394, 1397, 1442, 1464, 1475, 1478, 1486, 1491, 1514, 1518, 1777, 2962, 3026, 3042, 3065, 3071, 3075, 3083, 3112, 3114, 3120, 3131, 3142, 3148, 3162, 3206
Zero-point energy: 596.9 kJ/mol
Entropy at 298.15 K (vibrations below 60 cm^-1 counted as 60): 448.9 J/(mol K)
Rotational constants (GHz): 1.929, 0.651, 0.533